Conformers (computed, isolated molecules, atoms numbered as in the SMILES, hydrogens last, ±0.1 kcal/mol):

CC/C=C/C(=O)OCS(C)(=O)=O

conformer	shape	relative energy (kcal/mol)
1	C1-C2-C3-C4 0°; C3-C4-C5-O6 0°; C4-C5-O7-C8 -179°; C5-O7-C8-S9 -97°; O7-C8-S9-C10 67°	0.00
2	C1-C2-C3-C4 121°; C3-C4-C5-O6 0°; C4-C5-O7-C8 -179°; C5-O7-C8-S9 -97°; O7-C8-S9-C10 67°	0.21
3	C1-C2-C3-C4 120°; C3-C4-C5-O6 175°; C4-C5-O7-C8 179°; C5-O7-C8-S9 -97°; O7-C8-S9-C10 68°	0.46
4	C1-C2-C3-C4 -120°; C3-C4-C5-O6 174°; C4-C5-O7-C8 180°; C5-O7-C8-S9 -98°; O7-C8-S9-C10 68°	0.47
5	C1-C2-C3-C4 -117°; C3-C4-C5-O6 3°; C4-C5-O7-C8 174°; C5-O7-C8-S9 -102°; O7-C8-S9-C10 -62°	1.01

CC/C=C\C(=O)OCS(C)(=O)=O

conformer	shape	relative energy (kcal/mol)
1	C1-C2-C3-C4 -95°; C3-C4-C5-O6 9°; C4-C5-O7-C8 180°; C5-O7-C8-S9 97°; O7-C8-S9-C10 -67°	0.00
2	C1-C2-C3-C4 -92°; C3-C4-C5-O6 6°; C4-C5-O7-C8 -178°; C5-O7-C8-S9 -98°; O7-C8-S9-C10 68°	0.06
3	C1-C2-C3-C4 -100°; C3-C4-C5-O6 9°; C4-C5-O7-C8 -179°; C5-O7-C8-S9 -97°; O7-C8-S9-C10 66°	0.07
4	C1-C2-C3-C4 -98°; C3-C4-C5-O6 -155°; C4-C5-O7-C8 -177°; C5-O7-C8-S9 95°; O7-C8-S9-C10 -74°	0.45
5	C1-C2-C3-C4 -95°; C3-C4-C5-O6 17°; C4-C5-O7-C8 174°; C5-O7-C8-S9 -98°; O7-C8-S9-C10 -62°	0.52